Geometry and vibrations of COCCN(C)C[Si](C)(C)c1ccc2cccc(Br)c2c1, C17H24BrNOSi, calculated (gas phase, Å, at the energy minimum)

45
COCCN(C)C[Si](C)(C)c1ccc2cccc(Br)c2c1
C 0.32 1.60 3.44
O 1.01 1.63 2.22
C 1.40 0.34 1.82
C 1.98 0.45 0.42
N 2.36 -0.85 -0.11
C 3.69 -1.23 0.36
C 2.30 -0.86 -1.57
Si 0.58 -1.31 -2.20
C 0.25 -3.08 -1.71
C 0.53 -1.11 -4.06
C -0.71 -0.20 -1.41
C -1.01 1.08 -1.93
C -1.85 1.94 -1.28
C -2.46 1.57 -0.05
C -3.32 2.46 0.64
C -3.88 2.09 1.83
C -3.62 0.81 2.38
C -2.80 -0.06 1.72
Br -2.47 -1.74 2.51
C -2.19 0.28 0.48
C -1.31 -0.58 -0.23
H 0.93 1.18 4.24
H 0.06 2.63 3.70
H -0.60 1.01 3.36
H 0.54 -0.33 1.80
H 2.13 -0.07 2.53
H 1.22 0.89 -0.21
H 2.84 1.15 0.42
H 3.93 -2.24 0.03
H 4.47 -0.54 -0.02
H 3.72 -1.21 1.45
H 2.70 0.07 -2.01
H 2.96 -1.66 -1.94
H 0.42 -3.23 -0.65
H 0.92 -3.75 -2.25
H -0.78 -3.38 -1.94
H 0.77 -0.08 -4.35
H 1.26 -1.76 -4.53
H -0.45 -1.35 -4.45
H -0.55 1.40 -2.86
H -2.07 2.92 -1.69
H -3.51 3.43 0.22
H -4.54 2.77 2.36
H -4.07 0.52 3.32
H -1.11 -1.56 0.20

Frequencies (harmonic, cm-1): 16, 19, 32, 48, 69, 80, 83, 94, 129, 137, 143, 154, 159, 161, 178, 190, 197, 203, 223, 231, 265, 286, 301, 307, 331, 351, 354, 408, 422, 442, 472, 493, 507, 521, 542, 604, 646, 659, 670, 695, 703, 730, 757, 771, 793, 810, 813, 827, 840, 845, 861, 876, 887, 914, 920, 981, 985, 990, 1002, 1058, 1072, 1088, 1099, 1120, 1138, 1162, 1168, 1172, 1173, 1189, 1216, 1222, 1237, 1237, 1262, 1283, 1286, 1290, 1292, 1321, 1327, 1335, 1366, 1392, 1401, 1439, 1447, 1450, 1459, 1463, 1467, 1470, 1473, 1477, 1482, 1498, 1502, 1503, 1508, 1513, 1529, 1531, 1593, 1631, 1661, 2933, 2945, 2956, 2982, 2992, 3027, 3028, 3028, 3032, 3047, 3080, 3108, 3110, 3113, 3114, 3118, 3125, 3135, 3163, 3181, 3183, 3190, 3199, 3212
Zero-point energy: 981.7 kJ/mol
Entropy at 298.15 K (vibrations below 60 cm^-1 counted as 60): 680.0 J/(mol K)
Rotational constants (GHz): 0.295, 0.170, 0.161